Computed isomers (gas phase, 298.15 K)

C10H14N6O3 (±0.8 kcal/mol):

isomer: ΔH relative to the lowest isomer listed (kcal/mol)
CCONc1cc([C@@H](N)Oc2ncc(C)nn2)no1: 116.7
COC(=O)[C@@H]1CCC[C@@H]2OC[C@@]21/N=N/c1nn[nH]n1: 97.9
COC(=O)c1[nH]nnc1NC(=O)[C@@H]1[C@H]2CNCN[C@H]21: 52.5
NC(=O)[C@@H]1NCC[C@H]1C(=O)Nc1cnnc(N)c1O: 0.0

C8H12O3 (±0.2 kcal/mol):

CCC(=O)/C=C\COC(C)=O: 0.9
CCC(=O)/C=C/COC(C)=O: 0.0